Reaction energies (calculated, gas phase, 298.15 K, machine-learned potential, ±0.6 kcal/mol):

reaction	type	reaction enthalpy (kcal/mol)
CN(C)CC(=O)C=[N+]=[N-] + C ⇌ CCN(C)C + [N-]=[N+]=CC=O	exchange of groups with methane	10.8
CN(C)CC(=O)C=[N+]=[N-] + O ⇌ CN(C)CC(O)(O)C=[N+]=[N-]	hydration of the carbonyl group	2.4
CN(C)CC(=O)C=[N+]=[N-] + ClCl ⇌ CN(C)C(Cl)C(=O)C=[N+]=[N-] + Cl	chlorination of a saturated carbon	-30.8
CN(C)CC(=O)C=[N+]=[N-] + CN ⇌ CN=C(C=[N+]=[N-])CN(C)C + O	imine formation with methylamine	1.3